**Bonds broken and formed (computed, gas phase, 298.15 K, bond dissociation enthalpies in kJ/mol, machine-learned potential, ±2 kJ/mol)**

O=C(CBr)c1cccc(O)c1 + methane, C → Cc1cccc(O)c1 + O=CCBr; broken C-C in O=C(CBr)c1cccc(O)c1 408, C-H in methane, C 438; formed C-C in Cc1cccc(O)c1 432, C-H in O=CCBr 371; ΔH 846 - 803 = 43 kJ/mol